Bond strengths (calculated, isolated molecules, 298.15 K, some bonds left out, machine-learned potential, ±0.02 eV)

**ONc1nnc[nH]1**

{"bond": "C-H", "radicals_formed": "ONc1nn[c][nH]1 + [H]", "bond_dissociation_enthalpy_ev": 5.136}
{"bond": "C-N", "radicals_formed": "[NH]O + [c]1nnc[nH]1", "bond_dissociation_enthalpy_ev": 3.972}
{"bond": "N-H", "radicals_formed": "ONC1=NN=C[N]1 + [H]", "bond_dissociation_enthalpy_ev": 3.793}
{"bond": "N-H", "radicals_formed": "O[N]c1nnc[nH]1 + [H]", "bond_dissociation_enthalpy_ev": 3.310}
{"bond": "O-H", "radicals_formed": "[O]Nc1nnc[nH]1 + [H]", "bond_dissociation_enthalpy_ev": 3.176}
{"bond": "N-O", "radicals_formed": "[OH] + [NH]c1nnc[nH]1", "bond_dissociation_enthalpy_ev": 2.025}

**CCCNC(=O)C(N)NC(C)=O**

{"bond": "N-H", "radicals_formed": "CCCNC(=O)C(N)[N]C(C)=O + [H]", "bond_dissociation_enthalpy_ev": 4.836}
{"bond": "N-H", "radicals_formed": "CCC[N]C(=O)C(N)NC(C)=O + [H]", "bond_dissociation_enthalpy_ev": 4.822}
{"bond": "C-N", "radicals_formed": "CCC[NH] + CC(=O)NC(N)[C]=O", "bond_dissociation_enthalpy_ev": 4.525}
{"bond": "N-H", "radicals_formed": "CCCNC(=O)C([NH])NC(C)=O + [H]", "bond_dissociation_enthalpy_ev": 4.489}
{"bond": "C-H", "radicals_formed": "[CH2]CCNC(=O)C(N)NC(C)=O + [H]", "bond_dissociation_enthalpy_ev": 4.410}
{"bond": "C-N", "radicals_formed": "[CH2]CC + CC(=O)NC(N)C([NH])=O", "bond_dissociation_enthalpy_ev": 4.379}
{"bond": "C-H", "radicals_formed": "C[CH]CNC(=O)C(N)NC(C)=O + [H]", "bond_dissociation_enthalpy_ev": 4.312}
{"bond": "C-N", "radicals_formed": "CCCNC(=O)C([NH])N + C[C]=O", "bond_dissociation_enthalpy_ev": 4.272}
{"bond": "C-H", "radicals_formed": "[CH2]C(=O)NC(N)C(=O)NCCC + [H]", "bond_dissociation_enthalpy_ev": 4.261}
{"bond": "C-H", "radicals_formed": "CC[CH]NC(=O)C(N)NC(C)=O + [H]", "bond_dissociation_enthalpy_ev": 4.041}
{"bond": "C-C", "radicals_formed": "[CH3] + [CH2]CNC(=O)C(N)NC(C)=O", "bond_dissociation_enthalpy_ev": 3.924}
{"bond": "C-N", "radicals_formed": "CCCNC(=O)[CH]N + CC([NH])=O", "bond_dissociation_enthalpy_ev": 3.920}
{"bond": "C-C", "radicals_formed": "CCCNC(=O)C(N)N[C]=O + [CH3]", "bond_dissociation_enthalpy_ev": 3.868}
{"bond": "C-C", "radicals_formed": "CCCN[C]=O + CC(=O)N[CH]N", "bond_dissociation_enthalpy_ev": 3.758}
{"bond": "C-H", "radicals_formed": "CCCNC(=O)[C](N)NC(C)=O + [H]", "bond_dissociation_enthalpy_ev": 3.632}
{"bond": "C-C", "radicals_formed": "[CH2]C + [CH2]NC(=O)C(N)NC(C)=O", "bond_dissociation_enthalpy_ev": 3.585}
{"bond": "C-N", "radicals_formed": "CCCNC(=O)[CH]NC(C)=O + [NH2]", "bond_dissociation_enthalpy_ev": 3.379}

**C#CC(C)(C)CCl**

{"bond": "C-H", "radicals_formed": "[C]#CC(C)(C)CCl + [H]", "bond_dissociation_enthalpy_ev": 5.777}
{"bond": "C-C", "radicals_formed": "[C]#C + C[C](C)CCl", "bond_dissociation_enthalpy_ev": 5.181}
{"bond": "C-H", "radicals_formed": "C#CC([CH2])(C)CCl + [H]", "bond_dissociation_enthalpy_ev": 4.493}
{"bond": "C-H", "radicals_formed": "C#CC(C)(C)[CH]Cl + [H]", "bond_dissociation_enthalpy_ev": 4.292}
{"bond": "C-Cl", "radicals_formed": "C#CC([CH2])(C)C + [Cl]", "bond_dissociation_enthalpy_ev": 3.734}
{"bond": "C-C", "radicals_formed": "C#C[C](C)CCl + [CH3]", "bond_dissociation_enthalpy_ev": 3.347}
{"bond": "C-C", "radicals_formed": "C#C[C](C)C + [CH2]Cl", "bond_dissociation_enthalpy_ev": 3.264}

**COC(=O)c1ccc(C(N)=O)nn1**

{"bond": "N-H", "radicals_formed": "COC(=O)c1ccc(C([NH])=O)nn1 + [H]", "bond_dissociation_enthalpy_ev": 5.084}
{"bond": "C-H", "radicals_formed": "COC(=O)c1c[c]c(C(N)=O)nn1 + [H]", "bond_dissociation_enthalpy_ev": 4.979}
{"bond": "C-H", "radicals_formed": "COC(=O)c1[c]cc(C(N)=O)nn1 + [H]", "bond_dissociation_enthalpy_ev": 4.948}
{"bond": "C-N", "radicals_formed": "COC(=O)c1ccc([C]=O)nn1 + [NH2]", "bond_dissociation_enthalpy_ev": 4.624}
{"bond": "C-C", "radicals_formed": "COC(=O)c1cc[c]nn1 + N[C]=O", "bond_dissociation_enthalpy_ev": 4.401}
{"bond": "C-O", "radicals_formed": "C[O] + NC(=O)c1ccc([C]=O)nn1", "bond_dissociation_enthalpy_ev": 4.398}
{"bond": "C-C", "radicals_formed": "CO[C]=O + NC(=O)c1cc[c]nn1", "bond_dissociation_enthalpy_ev": 4.388}
{"bond": "C-H", "radicals_formed": "[CH2]OC(=O)c1ccc(C(N)=O)nn1 + [H]", "bond_dissociation_enthalpy_ev": 4.315}
{"bond": "C-O", "radicals_formed": "[CH3] + NC(=O)c1ccc(C([O])=O)nn1", "bond_dissociation_enthalpy_ev": 3.867}

**CC(=O)NCC(=NO)c1ccccc1**

{"bond": "C-H", "radicals_formed": "CC(=O)NCC(=NO)c1[c]cccc1 + [H]", "bond_dissociation_enthalpy_ev": 4.935}
{"bond": "C-C", "radicals_formed": "CC(=O)NC[C]=NO + [c]1ccccc1", "bond_dissociation_enthalpy_ev": 4.892}
{"bond": "C-H", "radicals_formed": "CC(=O)NCC(=NO)c1cc[c]cc1 + [H]", "bond_dissociation_enthalpy_ev": 4.889}
{"bond": "N-H", "radicals_formed": "CC(=O)[N]CC(=NO)c1ccccc1 + [H]", "bond_dissociation_enthalpy_ev": 4.753}
{"bond": "C-H", "radicals_formed": "[CH2]C(=O)NCC(=NO)c1ccccc1 + [H]", "bond_dissociation_enthalpy_ev": 4.274}
{"bond": "C-N", "radicals_formed": "C[C]=O + [NH]CC(=NO)c1ccccc1", "bond_dissociation_enthalpy_ev": 4.267}
{"bond": "C-C", "radicals_formed": "[CH2]NC(C)=O + ON=[C]c1ccccc1", "bond_dissociation_enthalpy_ev": 3.865}
{"bond": "C-C", "radicals_formed": "[CH3] + O=[C]NCC(=NO)c1ccccc1", "bond_dissociation_enthalpy_ev": 3.863}
{"bond": "C-N", "radicals_formed": "CC([NH])=O + [CH2]C(=NO)c1ccccc1", "bond_dissociation_enthalpy_ev": 3.653}
{"bond": "O-H", "radicals_formed": "CC(=O)NCC(=N[O])c1ccccc1 + [H]", "bond_dissociation_enthalpy_ev": 3.637}
{"bond": "C-H", "radicals_formed": "CC(=O)N[CH]C(=NO)c1ccccc1 + [H]", "bond_dissociation_enthalpy_ev": 3.553}
{"bond": "N-O", "radicals_formed": "CC(=O)NCC(=[N])c1ccccc1 + [OH]", "bond_dissociation_enthalpy_ev": 2.741}

**BCC#CC**

{"bond": "C-C", "radicals_formed": "BCC#[C] + [CH3]", "bond_dissociation_enthalpy_ev": 5.482}
{"bond": "C-C", "radicals_formed": "B[CH2] + [C]#CC", "bond_dissociation_enthalpy_ev": 5.079}
{"bond": "B-H", "radicals_formed": "[BH]CC#CC + [H]", "bond_dissociation_enthalpy_ev": 4.618}
{"bond": "C-B", "radicals_formed": "[BH2] + [CH2]C#CC", "bond_dissociation_enthalpy_ev": 4.053}
{"bond": "C-H", "radicals_formed": "BCC#C[CH2] + [H]", "bond_dissociation_enthalpy_ev": 3.912}
{"bond": "C-H", "radicals_formed": "B[CH]C#CC + [H]", "bond_dissociation_enthalpy_ev": 3.523}

**COCC(=O)Nc1cccc(Cl)c1**

{"bond": "C-H", "radicals_formed": "COCC(=O)Nc1cc[c]c(Cl)c1 + [H]", "bond_dissociation_enthalpy_ev": 4.993}
{"bond": "C-H", "radicals_formed": "COCC(=O)Nc1[c]c(Cl)ccc1 + [H]", "bond_dissociation_enthalpy_ev": 4.989}
{"bond": "C-N", "radicals_formed": "COCC([NH])=O + Clc1c[c]ccc1", "bond_dissociation_enthalpy_ev": 4.948}
{"bond": "C-H", "radicals_formed": "COCC(=O)Nc1[c]ccc(Cl)c1 + [H]", "bond_dissociation_enthalpy_ev": 4.942}
{"bond": "C-H", "radicals_formed": "COCC(=O)Nc1c[c]cc(Cl)c1 + [H]", "bond_dissociation_enthalpy_ev": 4.891}
{"bond": "N-H", "radicals_formed": "COCC(=O)[N]c1cccc(Cl)c1 + [H]", "bond_dissociation_enthalpy_ev": 4.474}
{"bond": "C-H", "radicals_formed": "[CH2]OCC(=O)Nc1cccc(Cl)c1 + [H]", "bond_dissociation_enthalpy_ev": 4.226}
{"bond": "C-Cl", "radicals_formed": "COCC(=O)Nc1c[c]ccc1 + [Cl]", "bond_dissociation_enthalpy_ev": 4.196}
{"bond": "C-H", "radicals_formed": "CO[CH]C(=O)Nc1cccc(Cl)c1 + [H]", "bond_dissociation_enthalpy_ev": 3.851}
{"bond": "C-N", "radicals_formed": "COC[C]=O + [NH]c1cccc(Cl)c1", "bond_dissociation_enthalpy_ev": 3.769}
{"bond": "C-C", "radicals_formed": "[CH2]OC + O=[C]Nc1cccc(Cl)c1", "bond_dissociation_enthalpy_ev": 3.726}
{"bond": "C-O", "radicals_formed": "[CH3] + [O]CC(=O)Nc1cccc(Cl)c1", "bond_dissociation_enthalpy_ev": 3.646}
{"bond": "C-O", "radicals_formed": "C[O] + [CH2]C(=O)Nc1cccc(Cl)c1", "bond_dissociation_enthalpy_ev": 3.606}

**CCOc1ncn[nH]1**

{"bond": "C-H", "radicals_formed": "CCOc1n[c]n[nH]1 + [H]", "bond_dissociation_enthalpy_ev": 5.130}
{"bond": "C-O", "radicals_formed": "CC[O] + [c]1ncn[nH]1", "bond_dissociation_enthalpy_ev": 4.850}
{"bond": "C-H", "radicals_formed": "[CH2]COc1ncn[nH]1 + [H]", "bond_dissociation_enthalpy_ev": 4.468}
{"bond": "N-H", "radicals_formed": "CCOC1=NC=N[N]1 + [H]", "bond_dissociation_enthalpy_ev": 4.305}
{"bond": "C-H", "radicals_formed": "C[CH]Oc1ncn[nH]1 + [H]", "bond_dissociation_enthalpy_ev": 4.262}
{"bond": "C-C", "radicals_formed": "[CH3] + [CH2]Oc1ncn[nH]1", "bond_dissociation_enthalpy_ev": 3.950}
{"bond": "C-O", "radicals_formed": "[CH2]C + [O]c1ncn[nH]1", "bond_dissociation_enthalpy_ev": 2.876}